Distorted molecules, computed positions (Å) and forces (eV/Å, ±0.009). Atoms in the order of the SMILES, hydrogens last

**C[C@@H](Cl)OC(F)(F)F**

Energy above the relaxed shape: 2.290 eV

atom x y z Fx Fy Fz
C1 0.906 -0.172 1.486 8.019 -1.238 -6.425
C2 0.192 -0.470 0.194 0.390 -1.878 -0.589
Cl3 -0.815 -1.972 0.543 0.081 0.279 -0.294
O4 -0.632 0.576 -0.181 0.197 -0.886 7.620
C5 -0.988 0.804 -1.366 3.465 -6.749 -1.149
F6 -1.732 1.717 -1.439 -5.986 6.768 -0.977
F7 0.153 1.100 -1.923 1.747 0.161 -4.076
F8 -1.601 -0.338 -1.845 0.786 0.916 -1.107
H9 1.661 -1.038 1.739 -1.964 1.398 -0.373
H10 1.723 0.656 1.131 -1.922 -1.432 1.061
H11 0.443 0.162 2.254 -3.596 1.942 4.812
H12 0.906 -0.797 -0.658 -1.214 0.718 1.495

**C#CCOC(=O)OCC1CC1**

Energy above the relaxed shape: 1.484 eV

atom x y z Fx Fy Fz
C1 1.182 2.957 -2.311 -4.247 -2.408 -0.641
C2 0.122 2.303 -2.480 4.828 3.153 1.029
C3 -1.000 1.493 -2.748 1.134 -4.928 1.024
O4 -1.668 0.963 -1.467 0.297 2.541 -3.088
C5 -0.981 -0.006 -0.925 -3.046 1.269 1.652
O6 -0.103 -0.606 -1.342 5.280 -2.698 -3.212
O7 -1.537 -0.276 0.208 -1.670 0.550 2.153
C8 -0.987 -1.308 0.990 -2.126 -2.159 1.505
C9 -0.026 -0.770 2.023 -1.422 0.813 -0.104
C10 1.040 -1.679 2.554 -0.692 -0.104 -2.495
C11 1.361 -0.560 1.562 0.653 1.218 3.916
H12 1.964 3.644 -2.161 0.424 0.188 0.081
H13 -0.637 0.564 -3.384 -0.732 1.615 1.491
H14 -1.703 1.946 -3.327 -2.319 1.403 -0.988
H15 -1.987 -1.736 1.550 2.601 0.692 -1.346
H16 -0.540 -2.097 0.316 -0.423 0.815 0.928
H17 -0.504 0.029 2.669 0.771 -1.194 -0.678
H18 1.078 -2.678 2.154 -0.158 -0.156 0.095
H19 1.349 -1.564 3.529 0.610 0.225 1.819
H20 1.666 -0.759 0.606 0.543 -0.518 -2.139
H21 1.892 0.234 2.126 -0.308 -0.316 -1.003

**COC(=O)N1CCCO1**

Energy above the relaxed shape: 0.877 eV

atom x y z Fx Fy Fz
C1 -3.077 0.051 -0.413 1.235 -1.452 -1.644
O2 -1.808 -0.265 0.195 -2.230 -3.370 0.616
C3 -0.958 0.642 0.220 3.186 5.064 -1.524
O4 -1.086 1.738 -0.370 0.241 -1.680 1.174
N5 0.221 0.427 0.985 -1.112 -2.672 0.466
C6 1.466 0.940 0.487 1.723 -0.342 1.408
C7 2.165 -0.216 -0.278 1.267 0.063 -0.619
C8 1.277 -1.387 0.019 -2.043 -1.915 -0.684
O9 0.509 -1.086 1.215 0.051 2.591 -1.202
H10 -2.904 0.226 -1.506 -0.311 0.142 1.079
H11 -3.461 0.878 0.095 -0.840 1.258 0.425
H12 -3.655 -0.859 -0.284 -0.105 0.214 0.092
H13 2.089 1.235 1.385 -0.712 -0.271 -1.085
H14 1.294 1.793 -0.118 -0.283 0.745 -0.501
H15 3.172 -0.485 0.148 -0.783 0.869 -0.580
H16 2.242 0.004 -1.403 -0.010 -0.450 1.735
H17 0.536 -1.538 -0.858 0.987 0.018 1.332
H18 1.756 -2.378 0.268 -0.262 1.187 -0.485